Calculated electron affinities of radicals (isolated molecules, 298.15 K, machine-learned potential, ±2 kJ/mol)

radical: anion | electron affinity (kJ/mol)
O=Cc1cc([S])[nH]n1: O=Cc1cc([S-])[nH]n1 | 284.4
O=CC1=N[N]C(S)=C1: O=Cc1cc(S)[n-]n1 | 336.7
O=[N+]([O-])C1=CC(c2ccccc2)=N[N]1: O=[N+]([O-])c1cc(-c2ccccc2)n[n-]1 | 373.3
O=CC1=CC([N+](=O)[O-])=N[N]1: O=Cc1cc([N+](=O)[O-])n[n-]1 | 453.7